# Proton affinities of NCc1cccc(CCCc2ccccc2)c1, calculated (isolated molecules, 298.15 K, ±0.6 kcal/mol)

{"ion_formed": "[NH3+]Cc1cccc(CCCc2ccccc2)c1", "atom": "N", "proton_affinity_kcal_per_mol": 232.0}